Bond strengths (calculated, gas phase, 298.15 K, from a machine-learned potential, ±0.5 kcal/mol)

O=[N+]([O-])COP(=O)(O)O:

bond: radicals formed | bond dissociation enthalpy (kcal/mol)
O-P: O=[N+]([O-])CO[P](=O)O + [OH] | 126.0
O-H: [O]P(=O)(O)OC[N+](=O)[O-] + [H] | 118.5
O-P: [O]C[N+](=O)[O-] + O=[P](O)O | 114.0
C-H: O=[N+]([O-])[CH]OP(=O)(O)O + [H] | 97.0
C-O: [CH2][N+](=O)[O-] + [O]P(=O)(O)O | 93.6
C-N: O=[N+][O-] + [CH2]OP(=O)(O)O | 62.0

COCOP(=O)(O)OC:

O-P: COCO[P](=O)OC + [OH] | 123.9
O-H: COCOP([O])(=O)OC + [H] | 114.5
O-P: COCO[P](=O)O + C[O] | 113.2
O-P: COC[O] + CO[P](=O)O | 111.1
C-H: [CH2]OP(=O)(O)OCOC + [H] | 100.4
C-H: CO[CH]OP(=O)(O)OC + [H] | 98.5
C-H: [CH2]OCOP(=O)(O)OC + [H] | 98.2
C-O: [CH2]OC + COP([O])(=O)O | 94.5
C-O: COCOP([O])(=O)O + [CH3] | 92.0
C-O: C[O] + [CH2]OP(=O)(O)OC | 91.5
C-O: [CH3] + COP(=O)(O)OC[O] | 83.6

COP(=O)(O)OC:

O-P: CO[P](=O)OC + [OH] | 123.7
O-H: COP([O])(=O)OC + [H] | 113.7
O-P: C[O] + CO[P](=O)O | 112.7
C-H: [CH2]OP(=O)(O)OC + [H] | 100.1
C-O: [CH3] + COP([O])(=O)O | 90.5